**Calculated conformers (isolated molecules, atoms numbered as in the SMILES, hydrogens last, ±0.1 kcal/mol)**

C[S@@](=O)c1ncccc1C(C)(C)C

conformer: shape | ΔE (kcal/mol)
- 1: C1-S2-C4-N5 76°; C8-C9-C10-C11 -123° | 0.00
- 2: C1-S2-C4-N5 -49°; C8-C9-C10-C11 120° | 0.22
- 3: C1-S2-C4-N5 20°; C8-C9-C10-C11 137° | 0.98

C[S@@](=O)c1ncccc1N

- 1: C1-S2-C4-N5 96°; C8-C9-N10-H17 158°; hydrogen bond N10-H···O3 1.91 Å | 0.00
- 2: C1-S2-C4-N5 56°; C8-C9-N10-H17 -23°; hydrogen bond N10-H···O3 1.92 Å | 1.13

C[S@@](=O)c1ncccc1S(C)(=O)=O

- 1: C1-S2-C4-N5 93°; C8-C9-S10-C11 110° | 0.00
- 2: C1-S2-C4-N5 13°; C8-C9-S10-C11 -101° | 0.33
- 3: C1-S2-C4-N5 -81°; C8-C9-S10-C11 15° | 6.53

CSc1cccnc1-c1ccc(C(F)(F)F)cc1

- 1: C1-S2-C3-C4 121°; N7-C8-C9-C10 -45°; C11-C12-C13-F14 31° | 0.00
- 2: C1-S2-C3-C4 121°; N7-C8-C9-C10 -46°; C11-C12-C13-F14 131° | 0.01
- 3: C1-S2-C3-C4 121°; N7-C8-C9-C10 132°; C11-C12-C13-F14 148° | 0.04
- 4: C1-S2-C3-C4 -69°; N7-C8-C9-C10 132°; C11-C12-C13-F14 23° | 1.74

CSc1cccnc1-c1ccc(Cl)cc1

- 1: C1-S2-C3-C4 122°; N7-C8-C9-C10 -45° | 0.00
- 2: C1-S2-C3-C4 -70°; N7-C8-C9-C10 -46° | 1.83

CSc1cccnc1C(N)=O

- 1: C1-S2-C3-C4 -107°; N7-C8-C9-N10 -21°; C8-C9-N10-H18 14° | 0.00
- 2: C1-S2-C3-C4 116°; N7-C8-C9-N10 8°; C8-C9-N10-H18 -6° | 0.10